Calculated conformers (gas phase, atoms numbered as in the SMILES, hydrogens last, ±0.4 kJ/mol)

COC(=O)[C@@H]1CCC[C@@H](Cc2ccccc2)O1

conformer: shape, relative energy (kJ/mol)
1: C1-O2-C3-O4 1°; O2-C3-C5-C6 -56°; C8-C9-C10-C11 -66°; C9-C10-C11-C12 106°; C3 on C5 axial; C10 on C9 equatorial, 0.0
2: C1-O2-C3-O4 2°; O2-C3-C5-C6 159°; C8-C9-C10-C11 -169°; C9-C10-C11-C12 96°; C3 on C5 axial; C10 on C9 equatorial, 1.0
3: C1-O2-C3-O4 1°; O2-C3-C5-C6 154°; C8-C9-C10-C11 -67°; C9-C10-C11-C12 102°; C3 on C5 axial; C10 on C9 equatorial, 1.3
4: C1-O2-C3-O4 0°; O2-C3-C5-C6 154°; C8-C9-C10-C11 54°; C9-C10-C11-C12 -101°; C3 on C5 axial; C10 on C9 equatorial, 3.4
5: C1-O2-C3-O4 -1°; O2-C3-C5-C6 107°; C8-C9-C10-C11 -68°; C9-C10-C11-C12 -75°; C3 on C5 equatorial; C10 on C9 axial, 13.0

O=C(NCCO)OCBr

1: O1-C2-N3-C4 -6°; C2-N3-C4-C5 72°; N3-C4-C5-O6 -82°; C4-C5-O6-H15 39°; O1-C2-O7-C8 7°; hydrogen bond O6-H···O1 1.92 Å, 0.0
2: O1-C2-N3-C4 12°; C2-N3-C4-C5 93°; N3-C4-C5-O6 62°; C4-C5-O6-H15 -171°; O1-C2-O7-C8 0°, 10.3
3: O1-C2-N3-C4 12°; C2-N3-C4-C5 85°; N3-C4-C5-O6 63°; C4-C5-O6-H15 -170°; O1-C2-O7-C8 0°, 10.4
4: O1-C2-N3-C4 -6°; C2-N3-C4-C5 83°; N3-C4-C5-O6 62°; C4-C5-O6-H15 -69°; O1-C2-O7-C8 -1°, 12.3
5: O1-C2-N3-C4 7°; C2-N3-C4-C5 -156°; N3-C4-C5-O6 -56°; C4-C5-O6-H15 -73°; O1-C2-O7-C8 1°, 13.0

17
O=C(NCCO)OCBr conformer 1, 0.0 kJ/mol
O 1.2563 -0.1627 0.3819
C 0.4706 -0.2158 -0.5392
N -0.8664 -0.2339 -0.4410
C -1.5557 -0.3121 0.8406
C -1.4778 0.9597 1.6731
O -0.2805 1.0844 2.4036
O 0.8470 -0.2415 -1.8516
C 2.2210 -0.3567 -2.0695
Br 2.7880 -2.2176 -2.0364
H -1.3840 -0.3128 -1.2964
H -1.1511 -1.1421 1.4210
H -2.5971 -0.5309 0.6130
H -2.2851 0.9414 2.4054
H -1.6394 1.8222 1.0168
H 0.4427 0.7636 1.8501
H 2.4183 0.0051 -3.0685
H 2.7932 0.1497 -1.3027

17
O=C(NCCO)OCBr conformer 2, 10.3 kJ/mol
O -0.2322 1.2688 1.2830
C -0.1253 0.9987 0.1084
N 0.7362 0.1148 -0.4378
C 1.4762 -0.8002 0.4032
C 0.7632 -2.1228 0.5625
O 0.6633 -2.6920 -0.7364
O -0.8691 1.5908 -0.8669
C -1.7663 2.5561 -0.3592
Br -2.8116 3.1878 -1.8433
H 0.5762 -0.1440 -1.3956
H 1.6085 -0.3267 1.3727
H 2.4549 -0.9699 -0.0433
H -0.2263 -1.9556 0.9947
H 1.3364 -2.7698 1.2315
H 0.0980 -3.4636 -0.6951
H -2.4452 2.1221 0.3649
H -1.2371 3.4054 0.0568

17
O=C(NCCO)OCBr conformer 3, 10.4 kJ/mol
O -0.4432 -1.2375 1.1646
C -0.7702 -0.2422 0.5593
N -0.0135 0.8579 0.3570
C 1.4024 0.8246 0.6557
C 2.2151 0.2708 -0.4918
O 2.0360 1.1588 -1.5872
O -2.0000 -0.0744 -0.0006
C -2.8532 -1.1802 0.2074
Br -4.5371 -0.7495 -0.6129
H -0.3373 1.5043 -0.3411
H 1.5440 0.2119 1.5425
H 1.7285 1.8401 0.8736
H 1.8608 -0.7333 -0.7363
H 3.2674 0.2126 -0.2019
H 2.4007 0.7566 -2.3761
H -2.4692 -2.0713 -0.2748
H -3.0309 -1.3493 1.2626

17
O=C(NCCO)OCBr conformer 4, 12.3 kJ/mol
O 1.4295 0.6478 0.2601
C 0.7746 -0.2066 -0.2903
N -0.3695 -0.7490 0.1763
C -0.8624 -0.4136 1.5005
C -1.6361 0.8911 1.5017
O -2.7817 0.8232 0.6718
O 1.0983 -0.7502 -1.4949
C 2.2712 -0.1900 -2.0516
Br 2.5298 -1.0206 -3.7639
H -0.7665 -1.5120 -0.3391
H -0.0200 -0.3432 2.1886
H -1.5153 -1.2227 1.8209
H -0.9765 1.7074 1.2010
H -1.9964 1.0938 2.5084
H -2.4782 0.7773 -0.2370
H 2.1597 0.8757 -2.2112
H 3.1393 -0.4085 -1.4412

O=CN1C[C@@H](Br)CC1=O

1: O1-C2-N3-C4 1°, 0.0
2: O1-C2-N3-C4 1°, 1.9
3: O1-C2-N3-C4 178°, 32.8

15
O=CN1C[C@@H](Br)CC1=O conformer 1, 0.0 kJ/mol
O 1.0767 2.7072 -0.8609
C 0.8249 1.6201 -1.3213
N 0.3943 0.5662 -0.5428
C 0.1808 0.6806 0.8904
C -0.6929 -0.5335 1.1962
Br -2.5729 -0.0737 0.9540
C -0.2811 -1.5561 0.1488
C 0.1284 -0.7095 -1.0412
O 0.2384 -1.0469 -2.1909
H 0.9053 1.3543 -2.3794
H 1.1308 0.6080 1.4253
H -0.2850 1.6300 1.1335
H -0.6052 -0.8740 2.2204
H 0.6064 -2.0989 0.4857
H -1.0489 -2.2738 -0.1176

15
O=CN1C[C@@H](Br)CC1=O conformer 2, 1.9 kJ/mol
O 1.1608 2.7399 0.7269
C 0.3951 2.2500 -0.0665
N 0.0913 0.9030 -0.0702
C 0.6561 -0.0377 0.8898
C 0.3952 -1.3743 0.1984
Br 0.3064 -2.8358 1.4597
C -0.8942 -1.1552 -0.5758
C -0.8276 0.3165 -0.9423
O -1.4417 0.8968 -1.7996
H -0.1280 2.8007 -0.8537
H 0.1336 0.0252 1.8447
H 1.7096 0.1692 1.0524
H 1.2130 -1.6199 -0.4725
H -1.0050 -1.7780 -1.4576
H -1.7647 -1.3004 0.0664

15
O=CN1C[C@@H](Br)CC1=O conformer 3, 32.8 kJ/mol
O -0.1406 -2.9542 1.1232
C -0.6488 -2.1241 0.4226
N -0.1234 -0.8718 0.1320
C -0.8012 0.0478 -0.7729
C -0.2321 1.4058 -0.3804
Br -1.2475 2.1408 1.1129
C 1.1794 1.0737 0.0671
C 1.0659 -0.3269 0.6492
O 1.8394 -0.8692 1.3851
H -1.6200 -2.2704 -0.0766
H -0.5385 -0.1664 -1.8129
H -1.8802 -0.0085 -0.6601
H -0.2994 2.1417 -1.1721
H 1.8399 1.0179 -0.8028
H 1.6072 1.7638 0.7857